# Calculated reaction energies (gas phase, 298.15 K, ±0.7 kcal/mol)

{"reaction": "C=CC(C#CC)OCC(Br)C(O)Br -> C=CC(C#CC)OCC=CO + bromine (BrBr)", "type": "reverse of the addition of bromine to the C=C bond", "reaction_enthalpy_kcal_per_mol": 26.4, "delta_g_kcal_per_mol": 14.3}
{"reaction": "CC#CC(CCBr)OCC=CO -> C=CC(C#CC)OCC=CO + hydrogen bromide (Br)", "type": "reverse of the addition of hydrogen bromide to the C=C bond", "reaction_enthalpy_kcal_per_mol": 19.0, "delta_g_kcal_per_mol": 8.2}
{"reaction": "CC#CC(OCC=CO)C1CC=CCC1 -> C=CC(C#CC)OCC=CO + 1,3-butadiene (C=CC=C)", "type": "reverse of the Diels-Alder reaction with 1,3-butadiene", "reaction_enthalpy_kcal_per_mol": 41.3, "delta_g_kcal_per_mol": 26.7}
{"reaction": "C=CCOCC=CO + CC#CC -> C=CC(C#CC)OCC=CO + methane (C)", "type": "reverse of the exchange of groups with methane", "reaction_enthalpy_kcal_per_mol": -3.0, "delta_g_kcal_per_mol": -1.8}
{"reaction": "CC#CC(OCC=CO)C(C)Cl -> C=CC(C#CC)OCC=CO + hydrogen chloride (Cl)", "type": "reverse of the addition of hydrogen chloride to the C=C bond", "reaction_enthalpy_kcal_per_mol": 17.5, "delta_g_kcal_per_mol": 6.9}
{"reaction": "CC#CC(CC)OCC=CO -> C=CC(C#CC)OCC=CO + hydrogen ([H][H])", "type": "reverse of the hydrogenation of the C=C bond", "reaction_enthalpy_kcal_per_mol": 31.9, "delta_g_kcal_per_mol": 23.6}
{"reaction": "C=CC(C#CC)OCC(Br)CO -> C=CC(C#CC)OCC=CO + hydrogen bromide (Br)", "type": "reverse of the addition of hydrogen bromide to the C=C bond", "reaction_enthalpy_kcal_per_mol": 12.6, "delta_g_kcal_per_mol": 1.6}
{"reaction": "C=CC(C#CCCl)OCC=CO + hydrogen chloride (Cl) -> C=CC(C#CC)OCC=CO + chlorine (ClCl)", "type": "reverse of the chlorination of a saturated carbon", "reaction_enthalpy_kcal_per_mol": 23.2, "delta_g_kcal_per_mol": 22.5}